# Tautomeric equilibria, calculated (gas phase, 298.15 K, machine-learned potential, ±0.3 kcal/mol)

tautomer A: tautomer B; ΔH (A to B) (kcal/mol); ΔG (A to B) (kcal/mol)
- C=C(S)B(O)O: CC(=S)B(O)O; -1.6; -1.7
- C=C(S)C(=O)O: CC(=S)C(=O)O; 0.5; 0.6
- C=C(S)C(C)(C)C: CC(=S)C(C)(C)C; -2.6; -2.5
- C=C(S)C(C)C: CC(=S)C(C)C; -2.7; -2.6
- CC(C)=C(C)S: CC(=S)C(C)C; -0.2; 0.9
- C=C(S)C(F)(F)F: CC(=S)C(F)(F)F; 0.2; 0.1
- CC(S)=C(F)F: CC(=S)C(F)F; -5.2; -4.9
- CC(S)=C1CC1: CC(=S)C1CC1; -13.4; -12.8
- C=C(S)C1CC1: CC(=S)C1CC1; -5.7; -5.7
- C=C(S)C=O: CC(=S)C=O; 1.9; 1.2